Geometry of BCc1ccco1, C5H7BO, computed (isolated molecules, Å, at the energy minimum)

Rotational constants (GHz): 6.109, 2.434, 2.045

14
BCc1ccco1 C5H7BO
B 0.58 0.83 -1.63
C 0.36 1.69 -0.34
C -0.01 0.41 0.31
C 0.71 -0.74 0.54
C -0.23 -1.72 1.00
C -1.44 -1.11 0.99
O -1.33 0.17 0.56
H -0.36 0.54 -2.30
H 1.67 0.42 -1.89
H 1.24 2.14 0.11
H -0.49 2.37 -0.33
H 1.77 -0.84 0.42
H -0.03 -2.73 1.29
H -2.43 -1.44 1.25